## Effects of one substituent (computed, isolated molecules, 298.15 K, from a machine-learned potential, ±2 kJ/mol)

### Bond dissociation enthalpy

| substituent | molecule | product | bond dissociation enthalpy (kJ/mol) |
| --- | --- | --- | --- |
| hydroxymethyl | OCc1cccc(F)c1 | OCc1c[c]cc(F)c1 + [H] | 471.9 |
| ethyl | CCc1cccc(F)c1 | CCc1c[c]cc(F)c1 + [H] | 472.0 |
| methyl | Cc1cccc(F)c1 | Cc1c[c]cc(F)c1 + [H] | 472.1 |
| hydroxy | Oc1cccc(F)c1 | Oc1c[c]cc(F)c1 + [H] | 472.5 |
| H | Fc1ccccc1 | Fc1c[c]ccc1 + [H] | 472.6 |
| chloro | Fc1cccc(Cl)c1 | Fc1c[c]cc(Cl)c1 + [H] | 473.8 |
| cyano | N#Cc1cccc(F)c1 | N#Cc1c[c]cc(F)c1 + [H] | 476.0 |
| nitro | O=[N+]([O-])c1cccc(F)c1 | O=[N+]([O-])c1c[c]cc(F)c1 + [H] | 476.5 |

| substituent | molecule | product | bond dissociation enthalpy (kJ/mol) |
| --- | --- | --- | --- |
| cyano | N#CC(=O)CCC(=O)O | [CH2]CC(=O)C#N + O=[C]O | 390.8 |
| H | O=CCCC(=O)O | [CH2]CC=O + O=[C]O | 391.6 |
| mercapto | O=C(O)CCC(=O)S | O=[C]O + [CH2]CC(=O)S | 392.3 |
| methylthio | CSC(=O)CCC(=O)O | [CH2]CC(=O)SC + O=[C]O | 392.5 |
| 4-(trifluoromethyl)phenyl | O=C(O)CCC(=O)c1ccc(C(F)(F)F)cc1 | O=[C]O + [CH2]CC(=O)c1ccc(C(F)(F)F)cc1 | 393.6 |
| 4-chlorophenyl | O=C(O)CCC(=O)c1ccc(Cl)cc1 | O=[C]O + [CH2]CC(=O)c1ccc(Cl)cc1 | 393.9 |
| methyl | CC(=O)CCC(=O)O | [CH2]CC(C)=O + O=[C]O | 394.7 |
| amino | NC(=O)CCC(=O)O | [CH2]CC(N)=O + O=[C]O | 394.9 |

### Proton affinity

| substituent | molecule | product | proton affinity (kJ/mol) |
| --- | --- | --- | --- |
| fluoro | CC(C)(C)CNS(=O)(=O)CF | CC(C)(C)CNS(=O)(=[OH+])CF | 792.2 |
| trifluoromethyl | CC(C)(C)CNS(=O)(=O)CC(F)(F)F | CC(C)(C)CNS(=O)(=[OH+])CC(F)(F)F | 793.4 |
| bromo | CC(C)(C)CNS(=O)(=O)CBr | CC(C)(C)CNS(=O)(=[OH+])CBr | 803.2 |
| methoxy | COCS(=O)(=O)NCC(C)(C)C | COCS(=O)(=[OH+])NCC(C)(C)C | 825.4 |
| H | CC(C)(C)CNS(C)(=O)=O | CC(C)(C)CNS(C)(=O)=[OH+] | 826.4 |
| vinyl | C=CCS(=O)(=O)NCC(C)(C)C | C=CCS(=O)(=[OH+])NCC(C)(C)C | 832.0 |
| amino | CC(C)(C)CNS(=O)(=O)CN | CC(C)(C)CNS(=O)(=[OH+])CN | 839.6 |
| benzyl | CC(C)(C)CNS(=O)(=O)CCc1ccccc1 | CC(C)(C)CNS(=O)(=[OH+])CCc1ccccc1 | 847.0 |